Computed electron affinities of radicals (gas phase, 298.15 K, ±0.02 eV)

radical	anion	electron affinity (eV)
CC(C)(C)CC#C[CH]C(=O)O	CC(C)(C)CC#C[CH-]C(=O)O	2.026
[S]C=CC1CCC1	[S-]C=CC1CCC1	2.151
[O]CCCCBr	[O-]CCCCBr	2.165
[CH2]C(=O)C=Cc1ccc([N+](=O)[O-])cc1	[CH2-]C(=O)C=Cc1ccc([N+](=O)[O-])cc1	2.576
[O]CCC1([N+](=O)[O-])CS1	O=[N+]([O-])C1(CC[O-])CS1	2.597
C#CC1=N[N]C(C=C)=C1	C#Cc1cc(C=C)[n-]n1	3.069
[C]#Cc1cc(C=C)[nH]n1	[C-]#Cc1cc(C=C)[nH]n1	3.113
CC(C)(C)CC#CCC([O])=O	CC(C)(C)CC#CCC(=O)[O-]	3.656